**Computed electron affinities of radicals (gas phase, 298.15 K, from a machine-learned potential, ±0.5 kcal/mol)**

radical: anion; electron affinity (kcal/mol)
[NH]c1ccc(F)o1: [NH-]c1ccc(F)o1; 29.3
COC(=O)COC(=O)[C](N)F: COC(=O)COC(=O)[C-](N)F; 32.3
COC(=O)[CH]OC(=O)C(N)F: COC(=O)[CH-]OC(=O)C(N)F; 46.6
NC(=O)C=C=CC[S]: NC(=O)C=C=CC[S-]; 66.0
[NH]C(=O)C=C=CCS: [NH-]C(=O)C=C=CCS; 74.3